**Geometry and vibrations of CNc1ccccc1C(=O)Oc1cc(N)c([N+](=O)[O-])o1, C12H11N3O5, computed (isolated molecules, Å, at the energy minimum)**

Frequencies (harmonic, cm-1): 16, 30, 66, 67, 90, 102, 121, 145, 160, 199, 202, 234, 236, 264, 284, 336, 354, 373, 400, 422, 438, 477, 527, 531, 535, 550, 585, 600, 647, 651, 688, 702, 709, 759, 764, 775, 793, 800, 823, 849, 860, 892, 978, 998, 1000, 1046, 1065, 1080, 1108, 1146, 1160, 1183, 1202, 1206, 1223, 1252, 1269, 1291, 1355, 1364, 1374, 1382, 1467, 1472, 1499, 1503, 1507, 1532, 1538, 1569, 1593, 1622, 1637, 1661, 1691, 1758, 3018, 3073, 3146, 3187, 3212, 3219, 3229, 3315, 3575, 3610, 3718
Zero-point energy: 6.266 eV
Entropy at 298.15 K (vibrations below 60 cm^-1 counted as 60): 567.7 J/(mol K)
Rotational constants (GHz): 0.864, 0.148, 0.126

31
C12H11N3O5
H 0.6994 -0.4045 -2.6347
H -4.6194 0.0043 -0.3625
C -0.0001 -0.0374 -0.3086
O 0.4932 0.4776 3.1167
O -0.1723 0.1645 1.0424
C 0.8894 0.2847 1.8523
H -2.4382 0.1597 0.7740
H -0.6487 0.1088 -5.1057
C -2.4828 -0.0046 -0.2913
H 2.7933 0.1332 0.7992
H -4.6789 -0.3783 -2.8203
N -0.1688 -0.4633 -3.1376
C -1.2779 -0.1266 -1.0028
C -0.1634 -0.7014 -4.5584
H -2.6189 -0.5933 -4.0986
C -1.3033 -0.3421 -2.4081
N 1.5670 0.7659 5.2128
C 1.6524 0.5868 3.8357
O 0.4691 0.8342 5.7471
H 4.2352 0.5514 4.3844
H 4.7484 0.1803 2.7840
H 0.8688 -0.7650 -4.8889
C 2.2433 0.2649 1.7090
C 2.7574 0.4683 3.0305
O 2.6553 0.8400 5.8094
C -2.5657 -0.4283 -3.0337
N 4.0592 0.5774 3.3936
H -0.6631 -1.6379 -4.8141
C -3.7035 -0.0910 -0.9250
C -3.7308 -0.3055 -2.3056
O 1.1041 -0.1228 -0.7956